# Calculated vibrations (isolated molecules, harmonic)

## CNc1ccc2cnccc2c1, C10H10N2

Vibrational wavenumbers, cm⁻¹: 85, 137, 181, 190, 223, 303, 327, 393, 400, 437, 473, 532, 546, 563, 649, 672, 723, 782, 800, 811, 828, 866, 930, 946, 968, 974, 990, 1056, 1086, 1154, 1162, 1175, 1194, 1218, 1264, 1290, 1306, 1369, 1390, 1434, 1448, 1467, 1494, 1502, 1516, 1533, 1563, 1623, 1638, 1679, 3004, 3083, 3142, 3142, 3169, 3176, 3188, 3194, 3198, 3635
Zero-point energy: 113.3 kcal/mol
Entropy at 298.15 K (vibrations below 60 cm^-1 counted as 60): 400.2 J/(mol K)
Rotational constants (GHz): 2.382, 0.618, 0.493

## CN(C)COC(=O)CBr, C5H10BrNO2

Vibrational wavenumbers, cm⁻¹: 35, 45, 77, 114, 159, 229, 243, 262, 270, 377, 403, 471, 526, 613, 679, 782, 821, 858, 925, 929, 1063, 1079, 1105, 1127, 1132, 1193, 1236, 1260, 1303, 1364, 1380, 1416, 1449, 1470, 1471, 1487, 1501, 1509, 1516, 1534, 1789, 2986, 2994, 3084, 3088, 3104, 3123, 3126, 3141, 3175, 3207
Zero-point energy: 97.5 kcal/mol
Entropy at 298.15 K (vibrations below 60 cm^-1 counted as 60): 432.8 J/(mol K)
Rotational constants (GHz): 1.726, 0.651, 0.558

## Fc1ccc(/C=C/C=C\C(F)F)cc1, C11H9F3

Vibrational wavenumbers, cm⁻¹: 14, 22, 55, 68, 126, 164, 182, 270, 278, 351, 389, 420, 423, 436, 504, 547, 559, 562, 645, 664, 722, 780, 801, 825, 842, 873, 881, 954, 971, 975, 1015, 1020, 1032, 1084, 1115, 1135, 1168, 1180, 1231, 1260, 1274, 1294, 1325, 1330, 1350, 1370, 1385, 1443, 1473, 1552, 1634, 1655, 1666, 1702, 3126, 3142, 3157, 3183, 3184, 3196, 3198, 3218, 3220
Zero-point energy: 108.1 kcal/mol
Entropy at 298.15 K (vibrations below 60 cm^-1 counted as 60): 474.1 J/(mol K)
Rotational constants (GHz): 1.987, 0.204, 0.191

## Fc1ccc(/C=C\C=C/C(F)F)cc1, C11H9F3

Vibrational wavenumbers, cm⁻¹: 23, 29, 40, 87, 124, 161, 206, 272, 304, 397, 407, 422, 432, 440, 504, 524, 584, 610, 645, 704, 724, 772, 783, 815, 834, 850, 869, 964, 981, 986, 996, 1022, 1034, 1084, 1113, 1122, 1153, 1179, 1216, 1247, 1269, 1277, 1320, 1333, 1363, 1373, 1428, 1437, 1482, 1551, 1628, 1648, 1660, 1704, 3129, 3156, 3171, 3185, 3186, 3194, 3199, 3218, 3218
Zero-point energy: 108.3 kcal/mol
Entropy at 298.15 K (vibrations below 60 cm^-1 counted as 60): 468.2 J/(mol K)
Rotational constants (GHz): 2.032, 0.223, 0.210

## Cc1ccc([C@H]2C=C(c3ccncc3)C2)cc1, C16H15N

Vibrational wavenumbers, cm⁻¹: 25, 30, 33, 35, 102, 120, 126, 218, 220, 256, 348, 370, 383, 389, 413, 415, 462, 532, 544, 566, 647, 675, 690, 715, 731, 754, 815, 828, 834, 854, 866, 883, 920, 929, 961, 972, 980, 986, 1004, 1006, 1007, 1017, 1040, 1065, 1077, 1087, 1102, 1112, 1130, 1194, 1202, 1204, 1225, 1238, 1242, 1249, 1268, 1299, 1319, 1334, 1364, 1369, 1417, 1444, 1445, 1478, 1496, 1503, 1527, 1555, 1597, 1622, 1637, 1664, 1672, 3038, 3049, 3056, 3104, 3106, 3127, 3161, 3164, 3171, 3173, 3178, 3182, 3190, 3194, 3196
Zero-point energy: 165.7 kcal/mol
Entropy at 298.15 K (vibrations below 60 cm^-1 counted as 60): 509.2 J/(mol K)
Rotational constants (GHz): 1.551, 0.178, 0.173

## C1CC[C@H]2SC[C@H]3NCC[C@@H]3[C@H]2C1, C11H19NS

Vibrational wavenumbers, cm⁻¹: 34, 73, 110, 161, 185, 218, 247, 278, 313, 335, 359, 393, 468, 500, 535, 549, 607, 631, 755, 779, 780, 819, 834, 850, 868, 896, 926, 934, 949, 969, 1006, 1032, 1037, 1048, 1074, 1090, 1105, 1111, 1128, 1143, 1151, 1173, 1183, 1198, 1235, 1238, 1253, 1262, 1277, 1281, 1297, 1306, 1317, 1328, 1335, 1351, 1365, 1369, 1375, 1383, 1388, 1395, 1414, 1447, 1478, 1492, 1495, 1502, 1507, 1518, 1538, 2945, 3002, 3011, 3019, 3022, 3031, 3036, 3042, 3045, 3048, 3051, 3072, 3075, 3080, 3090, 3104, 3106, 3112, 3548
Zero-point energy: 182.2 kcal/mol
Entropy at 298.15 K (vibrations below 60 cm^-1 counted as 60): 446.0 J/(mol K)
Rotational constants (GHz): 1.072, 0.599, 0.427